Bond lengths and angles (computed, gas phase, atoms numbered as in the SMILES, hydrogens last)

C#C[C@H]1CCCO[C@H](C#C)[C@H]1C:

bond	length (Å)
C1#C2	1.206
C2-C3	1.465
C3-C4	1.538
C4-C5	1.522
C5-C6	1.517
C6-O7	1.420
O7-C8	1.411
C8-C9	1.474
C9#C10	1.206
C8-C11	1.540
C11-C12	1.524
C11-C3	1.541

angle	value (degrees)
C1-C2-C3	179.4
C2-C3-C4	112.8
C2-C3-C11	112.4
C4-C3-C11	113.0
C3-C4-C5	116.2
C4-C5-C6	114.2
C5-C6-O7	109.8
C6-O7-C8	116.2
O7-C8-C9	111.0
O7-C8-C11	115.6
C9-C8-C11	109.4
C8-C9-C10	178.3
C8-C11-C12	108.6
C8-C11-C3	113.6

C#C[C@H]1CCCO[C@H](C#C)[C@@H]1C:

bond	length (Å)
C1#C2	1.206
C2-C3	1.466
C3-C4	1.539
C4-C5	1.525
C5-C6	1.525
C6-O7	1.420
O7-C8	1.417
C8-C9	1.470
C9#C10	1.206
C8-C11	1.536
C11-C12	1.524
C11-C3	1.538

angle	value (degrees)
C1-C2-C3	178.2
C2-C3-C4	109.1
C2-C3-C11	109.4
C4-C3-C11	115.0
C3-C4-C5	113.0
C4-C5-C6	114.2
C5-C6-O7	115.1
C6-O7-C8	118.0
O7-C8-C9	113.9
O7-C8-C11	111.6
C9-C8-C11	113.3
C8-C9-C10	178.8
C8-C11-C12	109.8
C8-C11-C3	114.1

CC(=O)OCC(=O)OCC1CC1:

bond	length (Å)
C1-C2	1.496
C2=O3	1.202
C2-O4	1.354
O4-C5	1.414
C5-C6	1.515
C6=O7	1.200
C6-O8	1.337
O8-C9	1.446
C9-C10	1.493
C10-C11	1.503
C11-C12	1.502
C12-C10	1.504

angle	value (degrees)
C1-C2-O3	126.2
C1-C2-O4	110.9
O3-C2-O4	122.9
C2-O4-C5	114.0
O4-C5-C6	110.9
C5-C6-O7	124.8
C5-C6-O8	109.3
O7-C6-O8	126.0
C6-O8-C9	116.4
O8-C9-C10	111.4
C9-C10-C11	119.3
C9-C10-C12	117.5
C11-C10-C12	59.9
C10-C11-C12	60.1